Conformers (computed, isolated molecules, atoms numbered as in the SMILES, hydrogens last, ±0.1 kcal/mol)

CN(C)COCO

| conformer | shape | energy above the lowest (kcal/mol) |
| --- | --- | --- |
| 1 | C1-N2-C4-O5 67°; N2-C4-O5-C6 67°; C4-O5-C6-O7 -79°; O5-C6-O7-H18 58°; hydrogen bond O7-H···N2 2.09 Å | 0.00 |
| 2 | C1-N2-C4-O5 -66°; N2-C4-O5-C6 -178°; C4-O5-C6-O7 -70°; O5-C6-O7-H18 -64° | 1.50 |
| 3 | C1-N2-C4-O5 170°; N2-C4-O5-C6 -49°; C4-O5-C6-O7 -47°; O5-C6-O7-H18 82° | 2.56 |
| 4 | C1-N2-C4-O5 -63°; N2-C4-O5-C6 168°; C4-O5-C6-O7 72°; O5-C6-O7-H18 -85° | 3.49 |
| 5 | C1-N2-C4-O5 67°; N2-C4-O5-C6 -167°; C4-O5-C6-O7 -67°; O5-C6-O7-H18 -64° | 3.77 |

CC(=O)CCN(C=O)CC1CC1

| conformer | shape | energy above the lowest (kcal/mol) |
| --- | --- | --- |
| 1 | C1-C2-C4-C5 -67°; C2-C4-C5-N6 -50°; C4-C5-N6-C7 114°; C5-N6-C7-O8 0°; C5-N6-C9-C10 -64° | 0.00 |
| 2 | C1-C2-C4-C5 167°; C2-C4-C5-N6 175°; C4-C5-N6-C7 77°; C5-N6-C7-O8 -1°; C5-N6-C9-C10 68° | 0.35 |
| 3 | C1-C2-C4-C5 171°; C2-C4-C5-N6 176°; C4-C5-N6-C7 74°; C5-N6-C7-O8 0°; C5-N6-C9-C10 65° | 0.80 |
| 4 | C1-C2-C4-C5 165°; C2-C4-C5-N6 174°; C4-C5-N6-C7 78°; C5-N6-C7-O8 1°; C5-N6-C9-C10 -69° | 1.11 |
| 5 | C1-C2-C4-C5 -170°; C2-C4-C5-N6 -176°; C4-C5-N6-C7 -77°; C5-N6-C7-O8 2°; C5-N6-C9-C10 74° | 1.23 |

C#CN1CC[C@@H](NC)c2nccnc21

| conformer | shape | energy above the lowest (kcal/mol) |
| --- | --- | --- |
| 1 | C5-C6-N7-C8 -79° | 0.00 |
| 2 | C5-C6-N7-C8 -81°; hydrogen bond N7-H···N10 2.21 Å | 0.10 |
| 3 | C5-C6-N7-C8 62° | 1.12 |
| 4 | C5-C6-N7-C8 -169° | 1.27 |
| 5 | C5-C6-N7-C8 -150° | 2.01 |

CC(=O)N[C@H]1CCCC[C@H]1NC(C)=O

| conformer | shape | energy above the lowest (kcal/mol) |
| --- | --- | --- |
| 1 | C1-C2-N4-C5 176°; C2-N4-C5-C6 75°; C9-C10-N11-C12 -150°; C10-N11-C12-C13 170°; N4 on C5 equatorial; N11 on C10 axial; hydrogen bond N4-H···O14 1.96 Å | 0.00 |
| 2 | C1-C2-N4-C5 175°; C2-N4-C5-C6 78°; C9-C10-N11-C12 49°; C10-N11-C12-C13 -174°; N4 on C5 axial; N11 on C10 equatorial; hydrogen bond N4-H···O14 1.93 Å | 1.94 |
| 3 | C1-C2-N4-C5 172°; C2-N4-C5-C6 79°; C9-C10-N11-C12 49°; C10-N11-C12-C13 -176°; N4 on C5 axial; N11 on C10 equatorial; hydrogen bond N4-H···O14 1.94 Å | 2.58 |
| 4 | C1-C2-N4-C5 178°; C2-N4-C5-C6 80°; C9-C10-N11-C12 -85°; C10-N11-C12-C13 171°; N4 on C5 equatorial; N11 on C10 axial | 2.99 |
| 5 | C1-C2-N4-C5 -14°; C2-N4-C5-C6 136°; C9-C10-N11-C12 -160°; C10-N11-C12-C13 -176°; N4 on C5 axial; N11 on C10 equatorial | 3.89 |

CC(=O)CCCCC#N

| conformer | shape | energy above the lowest (kcal/mol) |
| --- | --- | --- |
| 1 | C1-C2-C4-C5 -171°; C2-C4-C5-C6 86°; C4-C5-C6-C7 -61°; C5-C6-C7-C8 77° | 0.00 |
| 2 | C1-C2-C4-C5 176°; C2-C4-C5-C6 -71°; C4-C5-C6-C7 179°; C5-C6-C7-C8 62° | 0.44 |
| 3 | C1-C2-C4-C5 -169°; C2-C4-C5-C6 72°; C4-C5-C6-C7 -178°; C5-C6-C7-C8 -178° | 1.04 |
| 4 | C1-C2-C4-C5 173°; C2-C4-C5-C6 -73°; C4-C5-C6-C7 177°; C5-C6-C7-C8 177° | 1.07 |
| 5 | C1-C2-C4-C5 -84°; C2-C4-C5-C6 -56°; C4-C5-C6-C7 -54°; C5-C6-C7-C8 -53° | 1.09 |

CP(C)[C@@H]1CC[C@H]2OCS[C@H]2C1

| conformer | shape | energy above the lowest (kcal/mol) |
| --- | --- | --- |
| 1 | C1-P2-C4-C5 43°; P2 on C4 equatorial; O8 on C7 equatorial; S10 on C11 axial | 0.00 |
| 2 | C1-P2-C4-C5 -178°; P2 on C4 equatorial; O8 on C7 equatorial; S10 on C11 axial | 0.00 |
| 3 | C1-P2-C4-C5 -161° | 0.46 |
| 4 | C1-P2-C4-C5 85° | 1.77 |
| 5 | C1-P2-C4-C5 -40° | 2.21 |